## Calculated heats of reaction (isolated molecules, 298.15 K, ±2 kJ/mol)

reaction: type | heat of reaction (kJ/mol)
O=CCCCCF + hydrogen, [H][H] -> OCCCCCF: hydrogenation of the C=O bond | -65.8
O=CCCCCF + methanol, CO -> COC(O)CCCCF: addition of methanol to the carbonyl group | -44.1
O=CCCCCF + hydroxylamine, NO -> ON=CCCCCF + water, O: oxime formation | -51.3
O=CCCCCF + water, O -> OC(O)CCCCF: hydration of the carbonyl group | -27.8
O=CCCCCF + chlorine, ClCl -> O=CCC(Cl)CCF + hydrogen chloride, Cl: chlorination of a saturated carbon | -124.7
O=CCCCCF + chlorine, ClCl -> O=CC(Cl)CCCF + hydrogen chloride, Cl: chlorination of a saturated carbon | -115.0
O=CCCCCF + hydrogen peroxide, OO -> O=C(O)CCCCF + water, O: oxidation of the C(=O)-H group with hydrogen peroxide | -371.7
O=CCCCCF + methane, C -> CCCC=O + CCF: exchange of groups with methane | 11.4